Computed positions (Å), relaxed molecules. Atoms in the order of the SMILES, hydrogens last

atom x y z
C1 -3.436 1.224 2.905
O2 -3.541 0.990 1.516
C3 -2.408 0.579 0.878
C4 -2.534 0.338 -0.491
C5 -1.442 -0.080 -1.230
C6 -0.201 -0.268 -0.617
N7 0.898 -0.772 -1.355
C8 1.324 -0.024 -2.536
C9 2.148 -0.021 -1.304
C10 3.383 -0.855 -1.158
N11 3.447 -1.351 0.215
C12 -0.079 -0.027 0.746
C13 -1.176 0.395 1.498
H14 -2.723 2.022 3.119
H15 -4.425 1.525 3.234
H16 -3.136 0.319 3.437
H17 -3.497 0.488 -0.957
H18 -1.545 -0.272 -2.289
H19 1.620 -0.627 -3.384
H20 0.776 0.881 -2.768
H21 2.122 0.884 -0.707
H22 4.263 -0.239 -1.346
H23 3.360 -1.650 -1.911
H24 4.298 -1.874 0.366
H25 2.677 -1.994 0.361
H26 0.879 -0.169 1.226
H27 -1.049 0.575 2.554

SMILES: COc1ccc(N2C[C@@H]2CN)cc1


atom x y z
N1 -1.326 -3.765 1.354
C2 -0.509 -2.780 1.788
N3 -0.731 -1.515 1.755
O4 -2.004 -1.326 1.124
C5 -2.320 -0.026 0.882
O6 -3.367 0.200 0.346
C7 -1.317 1.035 1.264
C8 -0.225 1.131 0.224
C9 -0.553 1.425 -1.101
C10 0.435 1.525 -2.069
C11 1.754 1.329 -1.690
N12 2.809 1.431 -2.705
O13 2.472 1.697 -3.849
O14 3.962 1.243 -2.345
C15 2.112 1.037 -0.384
C16 1.110 0.934 0.570
H17 -2.130 -3.510 0.810
H18 -0.959 -4.690 1.252
H19 0.425 -3.069 2.248
H20 -0.887 0.823 2.237
H21 -1.876 1.968 1.301
H22 -1.590 1.569 -1.373
H23 0.203 1.752 -3.098
H24 3.151 0.891 -0.135
H25 1.363 0.691 1.592

SMILES: N/C=N\OC(=O)Cc1ccc([N+](=O)[O-])cc1


atom x y z
C1 1.084 -1.891 -0.226
C2 -0.377 -1.522 0.029
C3 -0.749 -1.749 1.489
C4 -0.639 -0.095 -0.447
Br5 -2.585 0.205 -0.581
C6 -0.035 0.997 0.419
C7 -0.080 2.375 -0.218
C8 0.849 2.534 -1.386
O9 1.617 1.683 -1.769
H10 1.243 -2.946 -0.004
H11 1.757 -1.315 0.408
H12 1.366 -1.712 -1.263
H13 -0.999 -2.172 -0.590
H14 -1.777 -1.449 1.690
H15 -0.088 -1.190 2.152
H16 -0.649 -2.804 1.738
H17 -0.302 0.006 -1.476
H18 1.009 0.733 0.604
H19 -0.545 1.021 1.381
H20 0.191 3.151 0.505
H21 -1.090 2.628 -0.554
H22 0.806 3.512 -1.898

SMILES: CC(C)[C@@H](Br)CCC=O


atom x y z
C1 0.209 -0.537 2.155
N2 0.725 -0.546 0.796
C3 1.072 -1.901 0.379
C4 -0.080 0.134 -0.164
C5 0.498 0.711 -1.226
C6 1.988 0.790 -1.406
C7 2.483 -0.170 -2.398
N8 2.854 -0.940 -3.176
C9 -1.551 0.138 0.050
C10 -2.456 1.110 -0.645
C11 -2.200 1.260 0.825
H12 0.975 -0.947 2.812
H13 -0.003 0.482 2.467
H14 -0.701 -1.138 2.279
H15 0.199 -2.568 0.367
H16 1.509 -1.893 -0.617
H17 1.802 -2.310 1.075
H18 -0.121 1.131 -2.005
H19 2.475 0.581 -0.454
H20 2.281 1.787 -1.736
H21 -1.973 -0.843 0.236
H22 -2.012 1.841 -1.302
H23 -3.423 0.746 -0.959
H24 -2.989 1.007 1.517
H25 -1.561 2.076 1.130

SMILES: CN(C)/C(=C\CC#N)C1CC1